# Bond dissociation enthalpy by substituent, computed (gas phase, 298.15 K, ±0.4 kcal/mol)

substituent	molecule	product	bond dissociation enthalpy (kcal/mol)
vinyl	C=CCC[SiH3]	[CH2]C=C + [CH2][SiH3]	71.7
phenyl	[SiH3]CCc1ccccc1	[CH2][SiH3] + [CH2]c1ccccc1	74.3
acetyl	CC(=O)CC[SiH3]	[CH2]C(C)=O + [CH2][SiH3]	81.3
carboxy	O=C(O)CC[SiH3]	[CH2]C(=O)O + [CH2][SiH3]	83.1
carbamoyl	NC(=O)CC[SiH3]	[CH2]C(N)=O + [CH2][SiH3]	83.6